## Calculated isomers of C8H12N2 (gas phase, 298.15 K, ±0.8 kJ/mol)

{"isomer": "C=C/C=C\\N(C)CCC#N", "relative_enthalpy_kj_per_mol": 19}
{"isomer": "C=C/C=C/N(C)CCC#N", "relative_enthalpy_kj_per_mol": 0}